Reaction enthalpies from bond strengths, calculated (gas phase, 298.15 K, bond dissociation enthalpies in kcal/mol, ±0.4 kcal/mol):

CC(=O)CO[SiH3] + methane, C → CCO[SiH3] + acetaldehyde, CC=O; broken C-C in CC(=O)CO[SiH3] 80.5, C-H in methane, C 104.7; formed C-C in CCO[SiH3] 88.1, C-H in acetaldehyde, CC=O 89.1; ΔH 185.2 - 177.2 = 8.0 kcal/mol

CC(=O)OCO[SiH3] + hydrogen chloride, Cl → chloromethane, CCl + O=COCO[SiH3]; broken C-C in CC(=O)OCO[SiH3] 95.3, Cl-H in hydrogen chloride, Cl 103.0; formed C-Cl in chloromethane, CCl 83.6, C-H in O=COCO[SiH3] 99.5; ΔH 198.3 - 183.1 = 15.2 kcal/mol